Calculated vibrations (gas phase, harmonic)

**CC(=O)c1cccc(C(=O)CCO)c1, C11H12O3**

Harmonic vibrations (cm^-1): 33, 44, 62, 100, 137, 168, 173, 179, 211, 264, 310, 366, 414, 427, 444, 458, 509, 526, 563, 604, 631, 667, 701, 726, 811, 817, 896, 948, 956, 964, 970, 1016, 1016, 1042, 1049, 1070, 1103, 1105, 1113, 1187, 1198, 1225, 1262, 1307, 1322, 1349, 1392, 1400, 1402, 1432, 1449, 1466, 1477, 1487, 1511, 1518, 1631, 1647, 1730, 1750, 3033, 3035, 3048, 3082, 3110, 3119, 3168, 3192, 3206, 3211, 3215, 3808
Zero-point energy: 550 kJ/mol
Entropy at 298.15 K (vibrations below 60 cm^-1 counted as 60): 483.6 J/(mol K)
Rotational constants (GHz): 1.551, 0.329, 0.277

**CC(=O)c1cccc(C(=O)CS)c1, C10H10O2S**

Harmonic vibrations (cm^-1): 30, 46, 54, 123, 140, 163, 172, 189, 230, 271, 329, 384, 415, 445, 459, 502, 567, 594, 608, 674, 698, 711, 766, 810, 830, 840, 941, 959, 981, 1004, 1015, 1016, 1048, 1073, 1101, 1122, 1175, 1188, 1252, 1270, 1315, 1335, 1348, 1394, 1464, 1474, 1478, 1488, 1518, 1631, 1648, 1737, 1748, 2703, 3047, 3090, 3118, 3157, 3168, 3192, 3206, 3214, 3215
Zero-point energy: 460 kJ/mol
Entropy at 298.15 K (vibrations below 60 cm^-1 counted as 60): 474.0 J/(mol K)
Rotational constants (GHz): 1.060, 0.455, 0.337

**CC(C)(C)CC(=O)c1cccc(C2CC2)c1, C15H20O**

Harmonic vibrations (cm^-1): 20, 41, 65, 83, 123, 131, 154, 177, 210, 227, 257, 283, 289, 324, 338, 344, 392, 394, 403, 420, 447, 482, 527, 556, 631, 666, 706, 736, 783, 795, 801, 833, 853, 902, 911, 926, 946, 947, 952, 957, 961, 964, 996, 1015, 1042, 1053, 1062, 1065, 1078, 1090, 1116, 1133, 1175, 1189, 1192, 1208, 1219, 1247, 1270, 1296, 1314, 1324, 1348, 1385, 1399, 1400, 1420, 1426, 1451, 1472, 1476, 1485, 1493, 1499, 1509, 1510, 1517, 1531, 1531, 1631, 1652, 1742, 3010, 3020, 3025, 3030, 3050, 3091, 3094, 3096, 3104, 3139, 3142, 3145, 3148, 3169, 3175, 3190, 3194, 3212, 3232, 3245
Zero-point energy: 822 kJ/mol
Entropy at 298.15 K (vibrations below 60 cm^-1 counted as 60): 529.3 J/(mol K)
Rotational constants (GHz): 1.129, 0.246, 0.215

**CC(C)(C)CC(=O)c1cccc(Cl)c1, C12H15ClO**

Harmonic vibrations (cm^-1): 26, 40, 87, 125, 142, 183, 199, 228, 251, 265, 284, 307, 339, 341, 389, 403, 410, 425, 450, 473, 499, 604, 663, 696, 733, 782, 808, 854, 888, 927, 938, 949, 952, 957, 964, 1009, 1015, 1030, 1062, 1065, 1100, 1133, 1180, 1190, 1211, 1265, 1295, 1305, 1324, 1336, 1390, 1401, 1401, 1428, 1446, 1453, 1485, 1494, 1499, 1510, 1512, 1517, 1531, 1620, 1639, 1748, 3009, 3021, 3026, 3030, 3049, 3093, 3095, 3097, 3105, 3139, 3142, 3196, 3214, 3219, 3220
Zero-point energy: 633 kJ/mol
Entropy at 298.15 K (vibrations below 60 cm^-1 counted as 60): 492.8 J/(mol K)
Rotational constants (GHz): 1.117, 0.294, 0.246

**CC(C)(C)CC(=O)c1cccc(O)c1, C12H16O2**

Harmonic vibrations (cm^-1): 26, 45, 104, 126, 148, 210, 226, 233, 235, 261, 283, 319, 338, 364, 392, 403, 418, 425, 448, 498, 512, 546, 630, 667, 697, 757, 796, 804, 889, 891, 907, 934, 947, 956, 964, 964, 992, 1015, 1048, 1065, 1066, 1102, 1180, 1182, 1190, 1204, 1254, 1296, 1304, 1324, 1348, 1356, 1390, 1400, 1401, 1427, 1451, 1485, 1487, 1494, 1499, 1510, 1517, 1531, 1537, 1648, 1653, 1742, 3012, 3020, 3026, 3030, 3052, 3092, 3094, 3096, 3104, 3140, 3142, 3183, 3193, 3211, 3218, 3842
Zero-point energy: 669 kJ/mol
Entropy at 298.15 K (vibrations below 60 cm^-1 counted as 60): 486.2 J/(mol K)
Rotational constants (GHz): 1.700, 0.320, 0.287